Computed proton affinities (isolated molecules, 298.15 K, machine-learned potential, ±2 kJ/mol)

**CNCc1cccc(NC(F)(F)F)c1F**

ion formed,atom,proton affinity (kJ/mol)
C[NH2+]Cc1cccc(NC(F)(F)F)c1F,N,941
CNCc1cccc([NH2+]C(F)(F)F)c1F,N,815

**CC(C)(C)c1cccc(NC(=O)CO)c1**

ion formed,atom,proton affinity (kJ/mol)
CC(C)(C)c1cccc(NC(=[OH+])CO)c1,O,907

**CC(=O)ONC[N+](=O)[O-]**

ion formed,atom,proton affinity (kJ/mol)
CC(=[OH+])ONC[N+](=O)[O-],O,817
CC(=O)O[NH2+]C[N+](=O)[O-],N,811

**C=Cc1c[nH]c2cc(OC)ccc12**

ion formed,atom,proton affinity (kJ/mol)
C=Cc1c[nH]c2cc([OH+]C)ccc12,O,808

**CC(=O)OOCC(C)C**

ion formed,atom,proton affinity (kJ/mol)
CC(=[OH+])OOCC(C)C,O,840
CC(=O)O[OH+]CC(C)C,O,799

**C=Cc1cccc(S(=O)(=O)NCC2CC2)c1**

ion formed,atom,proton affinity (kJ/mol)
C=Cc1cccc(S(=O)(=[OH+])NCC2CC2)c1,O,843

**CON1CCOC(C(N)=O)C1**

ion formed,atom,proton affinity (kJ/mol)
CO[NH+]1CCOC(C(N)=O)C1,N,936
CON1CCOC(C(N)=[OH+])C1,O,889

**CC(=O)OCP(C)(C)=O**

ion formed,atom,proton affinity (kJ/mol)
CC(=O)OCP(C)(C)=[OH+],O,938